Calculated positions (Å), relaxed molecules. Atoms in the order of the SMILES, hydrogens last

{"atoms": ["O", "C", "C", "C", "C", "O", "O", "C", "O", "C", "C", "C", "C", "C", "C", "H", "H", "H", "H", "H", "H", "H", "H", "H", "H"],
 "positions": [[0.524, 5.43, -0.536], [0.152, 4.296, -0.756], [-0.956, 3.714, 0.035], [-1.459, 2.474, -0.06], [-0.98, 1.421, -0.988], [-0.081, 1.518, -1.786], [-1.712, 0.306, -0.801], [-1.357, -0.866, -1.547], [-1.241, -1.935, -0.678], [-0.109, -2.025, 0.1], [0.978, -1.165, 0.014], [2.076, -1.381, 0.846], [2.092, -2.433, 1.751], [0.99, -3.282, 1.827], [-0.109, -3.081, 1.007], [0.613, 3.676, -1.53], [-1.378, 4.395, 0.762], [-2.274, 2.175, 0.583], [-0.451, -0.669, -2.115], [-2.195, -1.094, -2.197], [0.997, -0.337, -0.678], [2.923, -0.713, 0.778], [2.947, -2.59, 2.39], [0.987, -4.105, 2.528], [-0.972, -3.729, 1.051]]}

Bonds of each atom but hydrogen, with their lengths:
O1: C2 1.214
C2: O1 1.214, C3 1.481, H16 1.094
C3: C2 1.481, C4 1.342, H17 1.082
C4: C3 1.342, C5 1.483, H18 1.080
C5: C4 1.483, O6 1.206, O7 1.347
O6: C5 1.206
O7: C5 1.347, C8 1.434
C8: O7 1.434, O9 1.383, H19 1.087, H20 1.085
O9: C8 1.383, C10 1.377
C10: O9 1.377, C11 1.389, C15 1.392
C11: C10 1.389, C12 1.394, H21 1.079
C12: C11 1.394, C13 1.388, H22 1.081
C13: C12 1.388, C14 1.393, H23 1.079
C14: C13 1.393, C15 1.386, H24 1.081
C15: C10 1.392, C14 1.386, H25 1.080

Double bonds: O1=C2, C3=C4, C5=O6
Aromatic bonds: C10:C11, C10:C15, C11:C12, C12:C13, C13:C14, C14:C15

SMILES: O=C/C=C\C(=O)OCOc1ccccc1

{"atoms": ["C", "C", "O", "C", "C", "C", "C", "O", "O", "C", "C", "C", "C", "N", "C", "C", "H", "H", "H", "H", "H", "H", "H", "H", "H", "H", "H", "H", "H"],
 "positions": [[2.225, 2.398, -0.781], [2.523, 1.976, 0.447], [1.893, 1.018, 1.179], [0.737, 0.43, 0.593], [0.074, -0.303, 1.721], [-1.234, -0.442, 1.954], [-2.304, 0.137, 1.116], [-2.164, 0.713, 0.062], [-3.499, -0.064, 1.689], [-4.609, 0.454, 0.949], [1.098, -0.551, -0.503], [2.286, -1.27, -0.461], [2.545, -2.193, -1.467], [1.718, -2.436, -2.487], [0.582, -1.733, -2.517], [0.226, -0.791, -1.559], [2.828, 3.184, -1.207], [1.422, 1.994, -1.375], [3.348, 2.386, 1.011], [0.082, 1.205, 0.195], [0.773, -0.772, 2.404], [-1.568, -1.005, 2.813], [-4.649, -0.001, -0.037], [-5.488, 0.198, 1.527], [-4.519, 1.532, 0.841], [3.003, -1.107, 0.332], [3.462, -2.767, -1.455], [-0.076, -1.933, -3.352], [-0.711, -0.257, -1.63]]}

Bonds of each atom but hydrogen, with their lengths:
C1: C2 1.332, H17 1.078, H18 1.077
C2: C1 1.332, O3 1.360, H19 1.080
O3: C2 1.360, C4 1.423
C4: O3 1.423, C5 1.500, C11 1.515, H20 1.090
C5: C4 1.500, C6 1.336, H21 1.084
C6: C5 1.336, C7 1.477, H22 1.080
C7: C6 1.477, O8 1.209, O9 1.340
O8: C7 1.209
O9: C7 1.340, C10 1.431
C10: O9 1.431, H23 1.087, H24 1.083, H25 1.087
C11: C4 1.515, C12 1.389, C16 1.390
C12: C11 1.389, C13 1.390, H26 1.081
C13: C12 1.390, N14 1.335, H27 1.082
N14: C13 1.335, C15 1.336
C15: N14 1.336, C16 1.390, H28 1.082
C16: C11 1.390, C15 1.390, H29 1.081

Double bonds: C1=C2, C5=C6, C7=O8
Aromatic bonds: C11:C12, C11:C16, C12:C13, C13:N14, N14:C15, C15:C16

SMILES: C=CO[C@H](/C=C\C(=O)OC)c1ccncc1

{"atoms": ["N", "C", "C", "C", "O", "N", "C", "O", "C", "F", "H", "H", "H"],
 "positions": [[0.781, 0.258, 3.147], [0.273, 0.164, 2.114], [-0.377, 0.027, 0.819], [-0.245, 1.274, -0.068], [-0.324, 2.419, 0.267], [-0.086, 0.806, -1.362], [0.069, -0.563, -1.476], [0.16, -1.19, -2.493], [0.157, -1.116, -0.048], [1.486, -1.336, 0.215], [-1.448, -0.115, 0.98], [-0.065, 1.425, -2.157], [-0.381, -2.053, 0.062]]}

Bonds of each atom but hydrogen, with their lengths:
N1: C2 1.155
C2: N1 1.155, C3 1.455
C3: C2 1.455, C4 1.536, C9 1.531, H11 1.092
C4: C3 1.536, O5 1.196, N6 1.385
O5: C4 1.196
N6: C4 1.385, C7 1.382, H12 1.008
C7: N6 1.382, O8 1.198, C9 1.534
O8: C7 1.198
C9: C3 1.531, C7 1.534, F10 1.373, H13 1.086
F10: C9 1.373

Double bonds: C4=O5, C7=O8
Triple bond: N1#C2

SMILES: N#C[C@H]1C(=O)NC(=O)[C@H]1F